Bond strengths of CC(C)CC(C)C[N+](=O)[O-] (calculated, isolated molecules, 298.15 K, ±0.5 kcal/mol)

bond	radicals formed	bond dissociation enthalpy (kcal/mol)
C-N	[CH2]C(C)CC(C)C + O=[N+][O-]	62.9
C-C	methyl radical, [CH3] + C[CH]CC(C)C[N+](=O)[O-]	87.5
C-C	isopropyl radical, C[CH]C + [CH2]C(C)C[N+](=O)[O-]	87.6
C-C	[CH2]C(C)C + C[CH]C[N+](=O)[O-]	88.0
C-C	CC(C)C[CH]C[N+](=O)[O-] + methyl radical, [CH3]	88.3
C-C	C[CH]CC(C)C + [CH2][N+](=O)[O-]	89.4
C-H	C[C](CC(C)C)C[N+](=O)[O-] + hydrogen atom, [H]	95.6
C-H	C[C](C)CC(C)C[N+](=O)[O-] + hydrogen atom, [H]	96.1
C-H	CC(C)CC(C)[CH][N+](=O)[O-] + hydrogen atom, [H]	96.6
C-H	CC(C)[CH]C(C)C[N+](=O)[O-] + hydrogen atom, [H]	99.3
C-H	[CH2]C(C)CC(C)C[N+](=O)[O-] + hydrogen atom, [H]	102.0
C-H	[CH2]C(CC(C)C)C[N+](=O)[O-] + hydrogen atom, [H]	102.4